## Calculated bond strengths (isolated molecules, 298.15 K, some bonds left out, ±1.9 kJ/mol)

### Sc1cncnc1

bond: radicals formed; bond dissociation enthalpy (kJ/mol)
- C-H: Sc1cn[c]nc1 + hydrogen atom, [H]; 458.8
- C-H: Sc1[c]ncnc1 + hydrogen atom, [H]; 444.9
- C-S: sulfanyl radical, [SH] + [c]1cncnc1; 368.4
- S-H: [S]c1cncnc1 + hydrogen atom, [H]; 338.9

### COC(=O)C(C)(N)O

- O-H: COC(=O)C(C)(N)[O] + hydrogen atom, [H]; 449.1
- C-H: [CH2]C(N)(O)C(=O)OC + hydrogen atom, [H]; 433.3
- N-H: COC(=O)C(C)([NH])O + hydrogen atom, [H]; 433.0
- C-O: methoxy radical, C[O] + CC(N)(O)[C]=O; 421.2
- C-H: [CH2]OC(=O)C(C)(N)O + hydrogen atom, [H]; 418.4
- C-C: CO[C]=O + C[C](N)O; 366.8
- C-O: COC(=O)[C](C)N + hydroxyl radical, [OH]; 338.3
- C-N: COC(=O)[C](C)O + amino radical, [NH2]; 310.4
- C-C: COC(=O)[C](N)O + methyl radical, [CH3]; 297.2

### COC(=O)C1CCCN1

- C-O: methoxy radical, C[O] + O=[C]C1CCCN1; 416.8
- C-H: [CH2]OC(=O)C1CCCN1 + hydrogen atom, [H]; 416.3
- C-H: COC(=O)C1C[CH]CN1 + hydrogen atom, [H]; 410.9
- C-H: COC(=O)C1[CH]CCN1 + hydrogen atom, [H]; 407.9
- N-H: COC(=O)C1CCC[N]1 + hydrogen atom, [H]; 396.8
- C-H: COC(=O)C1CC[CH]N1 + hydrogen atom, [H]; 385.3
- C-C: CO[C]=O + [CH]1CCCN1; 359.0
- C-H: COC(=O)[C]1CCCN1 + hydrogen atom, [H]; 325.4

### N#CC1CCCC(O)C1

- C-C: [C]#N + OC1C[CH]CCC1; 502.9
- O-H: N#CC1CCCC([O])C1 + hydrogen atom, [H]; 445.4
- C-H: N#CC1[CH]C(O)CCC1 + hydrogen atom, [H]; 425.8
- C-H: N#CC1[CH]CCC(O)C1 + hydrogen atom, [H]; 419.4
- C-H: N#CC1CC[CH]C(O)C1 + hydrogen atom, [H]; 418.0
- C-H: N#CC1C[CH]CC(O)C1 + hydrogen atom, [H]; 416.2
- C-O: N#CC1C[CH]CCC1 + hydroxyl radical, [OH]; 400.9
- C-H: N#CC1CCC[C](O)C1 + hydrogen atom, [H]; 395.2
- C-H: N#C[C]1CCCC(O)C1 + hydrogen atom, [H]; 379.1

### NCc1ccc(O)s1

- C-H: NCc1c[c]c(O)s1 + hydrogen atom, [H]; 485.8
- C-H: NCc1[c]cc(O)s1 + hydrogen atom, [H]; 480.8
- C-O: NCc1cc[c]s1 + hydroxyl radical, [OH]; 461.1
- N-H: [NH]Cc1ccc(O)s1 + hydrogen atom, [H]; 422.1
- C-C: [CH2]N + Oc1cc[c]s1; 421.1
- C-H: N[CH]c1ccc(O)s1 + hydrogen atom, [H]; 330.7
- C-N: amino radical, [NH2] + [CH2]c1ccc(O)s1; 291.9
- O-H: NCc1ccc([O])s1 + hydrogen atom, [H]; 290.7

### COC1C=COC1

- C-H: COC1[C]=COC1 + hydrogen atom, [H]; 495.2
- C-H: COC1C=[C]OC1 + hydrogen atom, [H]; 483.0
- C-H: [CH2]OC1C=COC1 + hydrogen atom, [H]; 401.5
- C-H: COC1[CH]OC=C1 + hydrogen atom, [H]; 396.8
- C-O: methyl radical, [CH3] + [O]C1C=COC1; 350.2
- C-H: CO[C]1C=COC1 + hydrogen atom, [H]; 347.7
- C-O: methoxy radical, C[O] + [CH]1C=COC1; 292.5

### 2-nitrofuran, O=[N+]([O-])c1ccco1

- C-H: O=[N+]([O-])c1[c]cco1 + hydrogen atom, [H]; 511.1
- C-H: O=[N+]([O-])c1cc[c]o1 + hydrogen atom, [H]; 505.6
- C-H: O=[N+]([O-])c1c[c]co1 + hydrogen atom, [H]; 504.6
- C-N: O=[N+][O-] + [c]1ccco1; 316.0

### O=CCSSCCO

- O-H: [O]CCSSCC=O + hydrogen atom, [H]; 455.3
- C-O: [CH2]CSSCC=O + hydroxyl radical, [OH]; 404.7
- C-H: O=CCSSC[CH]O + hydrogen atom, [H]; 399.2
- C-H: O=CCSS[CH]CO + hydrogen atom, [H]; 398.7
- C-H: O=[C]CSSCCO + hydrogen atom, [H]; 384.7
- C-H: O=C[CH]SSCCO + hydrogen atom, [H]; 367.6
- C-C: [CH2]SSCC=O + [CH2]O; 356.4
- C-C: formyl radical, [CH]=O + [CH2]SSCCO; 331.4
- S-S: O=CC[S] + OCC[S]; 285.4
- C-S: O=CCS[S] + [CH2]CO; 270.2
- C-S: [CH2]C=O + OCCS[S]; 226.7